Acidities, computed (isolated molecules, 298.15 K, machine-learned potential, ±0.5 kcal/mol):

COB(O)c1nn[nH]c1NN:

ion formed: atom, deprotonation enthalpy (kcal/mol)
- COB(O)c1nn[n-]c1NN: N, 333.6
- COB(O)c1nn[nH]c1[N-]N: N, 353.0
- COB(O)c1nn[nH]c1N[NH-]: N, 363.7

COB(O)c1nnc(O)o1:

- COB([O-])c1nnc(O)o1: O, 347.3

COB(O)c1nnc[nH]1:

- COB(O)c1nnc[n-]1: N, 337.4
- COB([O-])c1nnc[nH]1: O, 348.6